## Electron affinities of radicals, computed (isolated molecules, 298.15 K, from a machine-learned potential, ±0.4 kcal/mol)

radical: anion; electron affinity (kcal/mol)
[NH]C(=S)CB(O)O: [NH-]C(=S)CB(O)O; 71.3
NC(=S)CB([O])O: NC(=S)CB([O-])O; 82.2
[C]#CCCCCCS: [C-]#CCCCCCS; 69.2
C#CCCCCC[S]: C#CCCCCC[S-]; 49.2
[CH2]C(=O)N1CC(CC)C1: [CH2-]C(=O)N1CC(CC)C1; 37.1
[NH]C(=O)C1CCC(F)C1: [NH-]C(=O)C1CCC(F)C1; 70.3
NC(=O)[C]1CCC(F)C1: NC(=O)[C-]1CCC(F)C1; 33.3
[NH]CCC=N: N=CCC[NH-]; 25.9
O=C[CH]C=CS: O=C[CH-]C=CS; 47.1
O=CCC=C[S]: O=CCC=C[S-]; 59.5